Calculated enthalpies of isomers (gas phase, 298.15 K)

**C14H11NO2 (±0.3 kcal/mol)**

isomer                                  relative enthalpy (kcal/mol)
C#CC[C@@H]1C(=O)OC[C@@H]1c1ccc(C#N)cc1  0.0
C#CC[C@@H]1C(=O)OC[C@H]1c1ccc(C#N)cc1   0.1

**C8H8FN (±0.5 kcal/mol)**

isomer             relative enthalpy (kcal/mol)
N/C=C\c1cccc(F)c1  0.0
C/N=C/c1ccc(F)cc1  2.8
FC/C=C/c1ccncc1    9.3
Fc1ccc(N2CC2)cc1   22.8

**C12H15NO2 (±0.2 kcal/mol)**

isomer                     relative enthalpy (kcal/mol)
C/N=C(/CCC(C)=O)Oc1ccccc1  0.0
C/N=C(\CCC(C)=O)Oc1ccccc1  1.7

**C9H8F2N4O2 (±0.3 kcal/mol)**

isomer                                      relative enthalpy (kcal/mol)
C#C[C@@H]1CC[C@H]1C(F)(F)OC(=O)c1nnn[nH]1   0.0
C#C[C@@H]1CC[C@@H]1C(F)(F)OC(=O)c1nnn[nH]1  2.2

**C13H16O4S (±0.3 kcal/mol)**

isomer                                       relative enthalpy (kcal/mol)
COc1ccc([C@@H]2CC[C@H](S(C)(=O)=O)C2=O)cc1   0.0
COc1ccc([C@@H]2CC[C@@H](S(C)(=O)=O)C2=O)cc1  1.3

**C9H12 (±0.19 kcal/mol)**

isomer                   relative enthalpy (kcal/mol)
C#C[C@@H]1CCC[C@H]1C=C   0.0
C#C[C@@H]1CCC[C@@H]1C=C  0.3

**C11H19NO2 (±0.2 kcal/mol)**

isomer                                relative enthalpy (kcal/mol)
COC(=O)[C@@H]1CC[C@H]2CCCN[C@@H]2C1   0.0
COC(=O)[C@@H]1CC[C@H]2CCCN[C@H]2C1    3.1
COC(=O)[C@@H]1CC[C@@H]2CCCN[C@@H]2C1  3.4
COC(=O)[C@@H]1CC[C@@H]2CCCN[C@H]2C1   3.6

**C7H11NO2 (±0.2 kcal/mol)**

isomer                        relative enthalpy (kcal/mol)
C=C[C@@H]1C[C@H](CN)C(=O)O1   0.0
C=C[C@@H]1C[C@@H](CN)C(=O)O1  0.0